Computed conformers (isolated molecules, atoms numbered as in the SMILES, hydrogens last, machine-learned potential, ±0.1 kcal/mol)

CN(C#Cc1nnsn1)C(=O)[C@H]1[C@H](CN)[C@@H](F)[C@H](Cl)NC[C@@H]1C#N

| conformer | shape | relative energy (kcal/mol) |
| --- | --- | --- |
| 1 | C1-N2-C10-O11 -2°; N2-C10-C12-C13 122°; C12-C13-C14-N15 -60°; C13-C14-N15-H32 -83° | 0.00 |
| 2 | C1-N2-C10-O11 2°; N2-C10-C12-C13 -74°; C12-C13-C14-N15 -58°; C13-C14-N15-H32 -151° | 2.23 |
| 3 | C1-N2-C10-O11 1°; N2-C10-C12-C13 -73°; C12-C13-C14-N15 -57°; C13-C14-N15-H32 -148° | 3.61 |
| 4 | C1-N2-C10-O11 -3°; N2-C10-C12-C13 124°; C12-C13-C14-N15 148°; C13-C14-N15-H32 -77° | 4.72 |
| 5 | C1-N2-C10-O11 5°; N2-C10-C12-C13 62°; C12-C13-C14-N15 54°; C13-C14-N15-H32 -78° | 4.95 |

CN(C#Cc1nnsn1)C(=O)[C@H]1[C@@H](CN)[C@H](F)[C@@H](Cl)NC[C@@H]1C#N

| conformer | shape | relative energy (kcal/mol) |
| --- | --- | --- |
| 1 | C1-N2-C10-O11 7°; N2-C10-C12-C13 113°; C12-C13-C14-N15 67°; C13-C14-N15-H32 -162° | 0.00 |
| 2 | C1-N2-C10-O11 0°; N2-C10-C12-C13 149°; C12-C13-C14-N15 -44°; C13-C14-N15-H32 173° | 3.53 |
| 3 | C1-N2-C10-O11 -4°; N2-C10-C12-C13 146°; C12-C13-C14-N15 -47°; C13-C14-N15-H32 -44°; hydrogen bond N15-H···O11 2.18 Å | 4.09 |
| 4 | C1-N2-C10-O11 2°; N2-C10-C12-C13 84°; C12-C13-C14-N15 -65°; C13-C14-N15-H32 -60°; hydrogen bond N15-H···O11 2.18 Å | 7.33 |

CN(C#Cc1nnsn1)[C@H]1CC[C@H]([N+](=O)[O-])C1

| conformer | shape | relative energy (kcal/mol) |
| --- | --- | --- |
| 1 | C1-N2-C10-C11 167°; C12-C13-N14-O15 -91° | 0.00 |
| 2 | C1-N2-C10-C11 163°; C12-C13-N14-O15 109° | 0.99 |
| 3 | C1-N2-C10-C11 174°; C12-C13-N14-O15 129° | 1.74 |
| 4 | C1-N2-C10-C11 161°; C12-C13-N14-O15 -63° | 1.74 |
| 5 | C1-N2-C10-C11 62°; C12-C13-N14-O15 122° | 1.82 |

CN(C#Cc1nnsn1)[C@H]1CC[C@@H]([N+](=O)[O-])C1

| conformer | shape | relative energy (kcal/mol) |
| --- | --- | --- |
| 1 | C1-N2-C10-C11 -177°; C12-C13-N14-O15 -38° | 0.00 |
| 2 | C1-N2-C10-C11 -178°; C12-C13-N14-O15 -37° | 0.20 |
| 3 | C1-N2-C10-C11 58°; C12-C13-N14-O15 49° | 1.23 |
| 4 | C1-N2-C10-C11 -175°; C12-C13-N14-O15 -133° | 1.30 |

CN(C#N)C(=O)[C@H]1COC[C@H]1[N+](=O)[O-]

| conformer | shape | relative energy (kcal/mol) |
| --- | --- | --- |
| 1 | C1-N2-C5-O6 -8°; N2-C5-C7-C8 166°; C10-C11-N12-O13 18° | 0.00 |
| 2 | C1-N2-C5-O6 0°; N2-C5-C7-C8 87°; C10-C11-N12-O13 -29° | 1.05 |
| 3 | C1-N2-C5-O6 2°; N2-C5-C7-C8 40°; C10-C11-N12-O13 -89° | 1.71 |
| 4 | C1-N2-C5-O6 -177°; N2-C5-C7-C8 94°; C10-C11-N12-O13 -29° | 7.33 |

CN(C#N)C(=O)[C@H]1COC[C@@H]1[N+](=O)[O-]

| conformer | shape | relative energy (kcal/mol) |
| --- | --- | --- |
| 1 | C1-N2-C5-O6 1°; N2-C5-C7-C8 81°; C10-C11-N12-O13 -149° | 0.00 |
| 2 | C1-N2-C5-O6 -1°; N2-C5-C7-C8 78°; C10-C11-N12-O13 34° | 0.04 |
| 3 | C1-N2-C5-O6 1°; N2-C5-C7-C8 74°; C10-C11-N12-O13 88° | 0.05 |
| 4 | C1-N2-C5-O6 0°; N2-C5-C7-C8 74°; C10-C11-N12-O13 -93° | 0.14 |
| 5 | C1-N2-C5-O6 0°; N2-C5-C7-C8 167°; C10-C11-N12-O13 -107° | 1.41 |